Calculated reaction enthalpies from bond strengths (gas phase, 298.15 K, bond dissociation enthalpies in kJ/mol, from a machine-learned potential, ±2 kJ/mol):

C#Cc1cscc1C(=O)OC + chloromethane, CCl → COC(=O)c1cscc1C + chloroacetylene, C#CCl: ΔH 31 kJ/mol
  broken: C-C in C#Cc1cscc1C(=O)OC 590, C-Cl in chloromethane, CCl 350
  formed: C-C in COC(=O)c1cscc1C 450, C-Cl in chloroacetylene, C#CCl 459

C#Cc1cscc1C(C)(C)C + methane, C → neopentane, CC(C)(C)C + C#Cc1ccsc1: ΔH 17 kJ/mol
  broken: C-C in C#Cc1cscc1C(C)(C)C 433, C-H in methane, C 438
  formed: C-C in neopentane, CC(C)(C)C 366, C-H in C#Cc1ccsc1 488

C#Cc1cscc1C(C)=O + chlorine, ClCl → chloroacetylene, C#CCl + CC(=O)c1cscc1Cl: ΔH -27 kJ/mol
  broken: C-C in C#Cc1cscc1C(C)=O 589, Cl-Cl in chlorine, ClCl 242
  formed: C-Cl in chloroacetylene, C#CCl 459, C-Cl in CC(=O)c1cscc1Cl 399